Computed enthalpies of isomers (gas phase, 298.15 K)

**C6H14BrNSi (±0.19 kcal/mol)**

isomer: ΔH relative to the lowest isomer listed (kcal/mol)
- C/N=C(/Br)C[Si](C)(C)C: 5.0
- C/N=C(\Br)C[Si](C)(C)C: 0.0

**C6H8N2O4 (±0.2 kcal/mol)**

- NC(=O)CC(=O)/C=C(/O)C(N)=O: 3.7
- NC(=O)CC(=O)/C=C(\O)C(N)=O: 0.0

**C8H10O (±0.4 kcal/mol)**

- C#C/C=C\[C@@H]1C[C@@H]1OC: 50.0
- CC#C[C@@H]1CC[C@H]1C=O: 25.8
- C=CCC=C=CC(C)=O: 16.5
- OCC1C=CC=CC=C1: 0.0

**C9H8N6S (±0.7 kcal/mol)**

- c1cn(CSc2ccnc3nn[nH]c23)cn1: 4.8
- Cc1[nH]c2ccncc2c1Nc1nnns1: 0.0

**C10H20N2 (±0.2 kcal/mol)**

- CCN1CCNC[C@@H]2CCC[C@H]21: 1.8
- CCN1CCNC[C@@H]2CCC[C@@H]21: 0.0

**C6H8OS3 (±0.5 kcal/mol)**

- CSc1ccc([S@@](C)=O)s1: 22.4
- SCSSCc1ccco1: 8.9
- OCSSCc1cccs1: 0.0